Isomers (calculated, gas phase, 298.15 K):

C8H16N2O4S (±1 kJ/mol):

{"isomer": "NS(=O)(=O)[C@@]12CCCN[C@@H]1OC[C@H]2CO", "enthalpy_above_the_lowest_of_these_kj_per_mol": 0.0}
{"isomer": "NS(=O)(=O)[C@@]12CCCN[C@@H]1OC[C@@H]2CO", "enthalpy_above_the_lowest_of_these_kj_per_mol": 0.7}
{"isomer": "NS(=O)(=O)[C@@]12CCCN[C@H]1OC[C@@H]2CO", "enthalpy_above_the_lowest_of_these_kj_per_mol": 36.8}
{"isomer": "NS(=O)(=O)[C@@]12CCCN[C@H]1OC[C@H]2CO", "enthalpy_above_the_lowest_of_these_kj_per_mol": 37.2}

C10H11FN2 (±2 kJ/mol):

{"isomer": "CC(C)c1nc2ccc(F)cc2[nH]1", "enthalpy_above_the_lowest_of_these_kj_per_mol": 0.0}
{"isomer": "CC[C@@](N)(C#N)c1ccc(F)cc1", "enthalpy_above_the_lowest_of_these_kj_per_mol": 74.0}
{"isomer": "N#C[C@@H](CN)Cc1ccc(F)cc1", "enthalpy_above_the_lowest_of_these_kj_per_mol": 79.0}
{"isomer": "CN(C)c1cc2cccc(F)c2[nH]1", "enthalpy_above_the_lowest_of_these_kj_per_mol": 84.9}
{"isomer": "Nc1ccc(/N=C/C=C/CF)cc1", "enthalpy_above_the_lowest_of_these_kj_per_mol": 147.6}

C10H8FN3OS (±1.1 kJ/mol):

{"isomer": "C#C[C@@]1(O)NCC[C@]1(F)C#Cc1cnsn1", "enthalpy_above_the_lowest_of_these_kj_per_mol": 0.0}
{"isomer": "C#C[C@@]1(O)NCC[C@@]1(F)C#Cc1cnsn1", "enthalpy_above_the_lowest_of_these_kj_per_mol": 3.9}